# Geometry and vibrations (calculated, gas phase, Å, at the energy minimum)

## C=C/C=C(\C#CC)C(=O)c1ccc(C#N)cc1, C15H11NO

Harmonic vibrations (cm^-1): 21, 30, 35, 64, 70, 89, 113, 135, 166, 184, 194, 226, 263, 275, 336, 349, 372, 406, 411, 455, 481, 536, 546, 554, 601, 648, 682, 689, 716, 775, 782, 857, 868, 870, 937, 953, 966, 983, 997, 1028, 1038, 1053, 1056, 1060, 1128, 1161, 1198, 1219, 1229, 1289, 1316, 1317, 1338, 1371, 1419, 1434, 1459, 1489, 1490, 1542, 1605, 1607, 1657, 1662, 1721, 2280, 2291, 3048, 3122, 3125, 3150, 3173, 3181, 3201, 3203, 3215, 3216, 3247
Zero-point energy: 132.9 kcal/mol
Entropy at 298.15 K (vibrations below 60 cm^-1 counted as 60): 551.0 J/(mol K)
Rotational constants (GHz): 0.884, 0.237, 0.199

28
C15H11NO
C -4.015 0.398 3.234
C 2.745 -1.020 -2.513
C 1.471 0.205 -0.153
C 2.757 0.930 2.068
C -0.720 0.143 -1.418
H -0.375 -1.208 0.958
C -3.478 1.106 0.950
C -1.534 0.214 -0.165
C -3.175 0.330 2.072
C 2.063 0.535 0.848
C 3.279 -1.569 -3.613
C 0.749 -0.143 -1.333
H 2.668 -1.787 -4.479
O -1.256 0.313 -2.496
H -4.346 1.748 0.962
C 1.342 -0.692 -2.420
H 2.083 0.881 2.922
C -1.239 -0.561 0.957
C -2.663 1.034 -0.167
H -2.888 1.606 -1.055
C -2.063 -0.513 2.072
H 4.330 -1.808 -3.670
H 3.127 1.951 1.987
H 3.365 -0.804 -1.652
N -4.688 0.454 4.175
H 0.710 -0.898 -3.275
H -1.851 -1.119 2.941
H 3.603 0.274 2.262

## C=C/C=C(/C#CC)C(=O)c1ccc(F)cc1, C14H11FO

Harmonic vibrations (cm^-1): 22, 24, 40, 63, 76, 102, 136, 144, 173, 236, 244, 275, 299, 331, 357, 390, 417, 424, 450, 462, 509, 558, 614, 643, 649, 669, 715, 786, 832, 836, 863, 907, 924, 942, 954, 972, 992, 1024, 1029, 1036, 1053, 1056, 1114, 1175, 1204, 1244, 1267, 1270, 1323, 1324, 1331, 1364, 1419, 1441, 1455, 1489, 1491, 1548, 1612, 1638, 1651, 1667, 1720, 2290, 3047, 3121, 3124, 3147, 3157, 3204, 3204, 3206, 3219, 3220, 3246
Zero-point energy: 128.9 kcal/mol
Entropy at 298.15 K (vibrations below 60 cm^-1 counted as 60): 530.5 J/(mol K)
Rotational constants (GHz): 0.696, 0.315, 0.247

27
C14H11FO
C -3.395 1.147 1.313
C 1.474 0.815 -0.567
C 2.092 -3.846 -1.764
H 1.124 4.008 -0.567
H -3.261 1.703 -0.744
H 2.736 -3.519 -2.570
C 1.524 -2.963 -0.930
C 1.957 3.412 -0.935
H 2.096 3.633 -1.992
H 0.899 -3.306 -0.118
H 1.931 -4.907 -1.652
C -0.976 -0.130 0.993
C -1.561 0.544 -0.080
H -1.170 -0.699 3.043
H 2.373 -1.230 -1.901
C 1.696 1.992 -0.733
H -3.362 0.488 3.346
F -4.570 1.772 1.470
C 1.198 -0.561 -0.312
H 2.856 3.718 -0.402
C -2.784 1.184 0.073
C -2.843 0.487 2.400
O 0.619 -1.730 1.664
C -1.629 -0.160 2.228
C 0.304 -0.878 0.856
H -1.066 0.565 -1.040
C 1.737 -1.539 -1.078

## C=C/C=C(\C#CC)C(=O)c1ccc(F)cc1, C14H11FO

Harmonic vibrations (cm^-1): 22, 31, 38, 66, 77, 100, 129, 155, 184, 203, 246, 276, 297, 339, 354, 384, 412, 424, 453, 487, 506, 561, 622, 642, 682, 693, 711, 779, 821, 831, 864, 874, 934, 949, 964, 971, 988, 1028, 1033, 1052, 1056, 1058, 1115, 1163, 1176, 1229, 1269, 1293, 1316, 1324, 1331, 1370, 1420, 1441, 1458, 1489, 1491, 1550, 1607, 1638, 1653, 1662, 1718, 2291, 3047, 3120, 3124, 3150, 3173, 3181, 3206, 3208, 3220, 3221, 3246
Zero-point energy: 128.9 kcal/mol
Entropy at 298.15 K (vibrations below 60 cm^-1 counted as 60): 529.9 J/(mol K)
Rotational constants (GHz): 0.888, 0.282, 0.230

27
C14H11FO
C 0.607 0.617 1.654
C 0.425 -1.894 -1.747
H -1.616 -2.604 -1.898
C 1.373 0.098 -0.701
C 1.466 2.537 2.769
H -0.014 -0.267 1.655
H 0.119 1.160 3.689
C -0.304 -3.930 -2.876
C 1.348 0.951 0.520
C 0.671 1.406 2.795
C -1.119 -0.369 -0.635
C 2.158 2.088 0.539
H -4.230 -0.367 0.219
C 0.191 -0.769 -1.030
H 1.453 -2.096 -2.023
F 1.519 3.312 3.862
C 2.213 2.900 1.661
C -0.591 -2.827 -2.169
H -3.486 1.015 1.028
H 2.743 2.323 -0.339
C -3.546 0.469 0.087
H -1.077 -4.615 -3.190
H 2.820 3.792 1.692
O 2.348 0.097 -1.429
H -3.963 1.135 -0.666
H 0.715 -4.163 -3.155
C -2.224 0.002 -0.315

## C=C/C=C(\C#N)C(=O)CC=C, C9H9NO

Harmonic vibrations (cm^-1): 31, 66, 96, 119, 124, 154, 184, 222, 282, 332, 360, 406, 446, 524, 535, 583, 641, 687, 744, 811, 920, 953, 956, 958, 965, 976, 1022, 1028, 1035, 1102, 1200, 1226, 1280, 1310, 1325, 1326, 1343, 1457, 1459, 1483, 1615, 1665, 1687, 1755, 2267, 3065, 3127, 3149, 3153, 3166, 3171, 3180, 3244, 3252
Zero-point energy: 97.4 kcal/mol
Entropy at 298.15 K (vibrations below 60 cm^-1 counted as 60): 445.2 J/(mol K)
Rotational constants (GHz): 1.764, 0.702, 0.557

20
C9H9NO
H 0.381 -2.963 -1.346
C 1.322 -1.540 -2.565
C 0.019 0.308 0.504
H -1.546 0.128 1.852
H 2.044 -2.470 0.475
H 0.892 -1.919 -3.481
H 1.974 -0.681 -2.636
C -1.581 2.137 1.005
C 0.745 1.118 -0.425
C -1.055 0.802 1.159
O -0.101 -1.777 1.591
C -2.650 2.554 1.698
N 1.349 1.772 -1.168
C 0.469 -1.100 0.764
C 1.605 -1.641 -0.076
H -3.152 1.899 2.396
H -3.040 3.554 1.580
H 2.358 -0.871 -0.244
H -1.084 2.801 0.309
C 1.052 -2.113 -1.394

## C=C/C=C(/C#N)C(=O)Cc1ccccc1, C13H11NO

Harmonic vibrations (cm^-1): 17, 28, 61, 91, 113, 137, 163, 179, 207, 302, 313, 329, 382, 411, 468, 480, 499, 529, 556, 582, 627, 668, 709, 715, 740, 791, 853, 862, 936, 948, 950, 968, 980, 992, 1008, 1019, 1038, 1051, 1094, 1105, 1127, 1174, 1203, 1215, 1222, 1258, 1300, 1313, 1334, 1366, 1373, 1455, 1481, 1490, 1533, 1609, 1633, 1651, 1662, 1748, 2265, 3070, 3131, 3149, 3155, 3173, 3182, 3190, 3199, 3209, 3233, 3253
Zero-point energy: 127.6 kcal/mol
Entropy at 298.15 K (vibrations below 60 cm^-1 counted as 60): 490.9 J/(mol K)
Rotational constants (GHz): 0.904, 0.396, 0.355

26
C13H11NO
C -0.376 -0.080 1.732
N 1.975 -0.854 2.506
C 1.788 -0.565 -3.094
H -0.031 0.238 -3.907
C 2.339 0.155 -0.860
C 0.337 0.961 -1.924
C 0.635 0.213 -3.056
C -0.449 1.229 1.002
H 3.535 -1.195 -2.017
H -0.560 1.565 -1.893
H 2.021 -1.146 -3.975
C -3.754 -1.558 2.003
H 2.997 0.122 -0.002
C -1.437 -0.879 2.006
H 1.647 1.701 1.135
H -3.080 0.230 1.101
H -4.792 -1.420 1.744
C 0.919 -0.522 2.159
C 1.190 0.941 -0.819
C 0.839 1.756 0.406
H -3.493 -2.445 2.565
H 0.664 2.798 0.143
O -1.503 1.809 0.853
C -2.821 -0.662 1.648
C 2.639 -0.592 -1.996
H -1.228 -1.800 2.538